Calculated acidities of CNC1CC(O)C1 (isolated molecules, 298.15 K, ±0.4 kcal/mol)

ion formed: atom; deprotonation enthalpy (kcal/mol)
- CNC1CC([O-])C1: O; 370.4
- C[N-]C1CC(O)C1: N; 378.9